Reaction enthalpies from bond strengths, calculated (isolated molecules, 298.15 K, bond dissociation enthalpies in kcal/mol, ±0.5 kcal/mol)

CC(=CCC#N)C1CCC1 + S -> N#CCS + C=C(C)C1CCC1
Broken: C-C in CC(=CCC#N)C1CCC1 93.4, S-H in S 90.9
Formed: C-S in N#CCS 64.4, C-H in C=C(C)C1CCC1 111.9
ΔH = 184.3 - 176.3 = 8.0 kcal/mol